Computed geometry and vibrations (isolated molecules, Å, at the energy minimum)

C=CCCOP(OC)OC, C6H13O3P

Frequencies (harmonic, cm-1): 18, 51, 73, 83, 94, 108, 125, 136, 184, 240, 271, 285, 348, 403, 423, 460, 533, 644, 747, 781, 794, 866, 920, 937, 991, 1014, 1036, 1074, 1086, 1115, 1182, 1183, 1188, 1206, 1216, 1261, 1292, 1325, 1366, 1418, 1456, 1473, 1479, 1482, 1503, 1506, 1512, 1514, 1516, 1697, 3013, 3029, 3029, 3054, 3083, 3091, 3107, 3138, 3138, 3147, 3149, 3156, 3234
Zero-point energy: 5.206 eV
Entropy at 298.15 K (vibrations below 60 cm^-1 counted as 60): 481.4 J/(mol K)
Rotational constants (GHz): 1.801, 0.754, 0.591

23
C=CCCOP(OC)OC
H -3.2165 -0.6364 2.1046
O -1.7493 0.8278 2.1165
H 2.0197 -1.3142 -2.2249
H -3.7648 1.0567 2.0564
H 0.4441 0.5047 -2.5217
C 0.2287 -2.2154 1.0339
H 3.4567 -1.1034 -1.0811
H 1.2339 -1.9512 1.3678
C -3.0289 0.3494 1.6877
H -0.0219 -3.2081 1.3943
H 0.4107 2.2287 -0.0039
C -0.0715 1.5864 -0.7480
C 0.9281 1.1830 -1.8178
H 0.2014 -2.1956 -0.0542
H 2.7158 1.1384 -0.5309
P -0.3863 0.2627 1.4930
C 2.1504 0.5424 -1.2406
H -0.8999 2.1428 -1.1859
O -0.7398 -1.3178 1.5697
C 2.5641 -0.6900 -1.5281
O -0.6098 0.4234 -0.1210
H 1.2085 2.0864 -2.3671
H -3.0736 0.2995 0.6013

C[Si](C)(C)c1cc(CO)c(C(F)F)c([N+](=O)[O-])c1, C11H15F2NO3Si

Frequencies (harmonic, cm-1): 14, 41, 59, 67, 77, 88, 105, 146, 155, 160, 165, 170, 178, 185, 196, 211, 222, 250, 262, 288, 315, 356, 385, 391, 426, 438, 512, 568, 578, 606, 638, 674, 679, 706, 708, 756, 759, 772, 776, 785, 807, 861, 865, 868, 912, 918, 947, 968, 986, 1063, 1078, 1106, 1144, 1201, 1236, 1238, 1291, 1292, 1298, 1300, 1307, 1382, 1388, 1390, 1410, 1424, 1439, 1457, 1458, 1460, 1470, 1471, 1477, 1514, 1529, 1588, 1598, 1653, 3028, 3029, 3029, 3081, 3110, 3112, 3113, 3113, 3116, 3117, 3132, 3154, 3195, 3204, 3835
Zero-point energy: 6.821 eV
Entropy at 298.15 K (vibrations below 60 cm^-1 counted as 60): 613.9 J/(mol K)
Rotational constants (GHz): 0.518, 0.254, 0.192

33
C[Si](C)(C)c1cc(CO)c(C(F)F)c([N+](=O)[O-])c1
O 3.3061 1.3757 -1.6284
O -0.2266 -3.9960 0.3293
C -3.0638 1.7026 0.0889
H -3.3207 0.5238 3.1509
F 2.0999 -1.9965 -3.2798
H 2.5371 -3.1327 -1.7127
C 0.6558 -1.9331 -0.1757
H -3.5610 0.8681 -0.4066
C 2.1528 0.8673 -2.2789
H 3.8954 0.6339 -1.4723
C -2.5720 -0.0239 2.5769
C -0.4924 0.1157 0.3576
C -0.3170 -1.2537 0.5425
H -2.6053 2.3235 -0.6823
H -3.0729 -0.8735 2.1107
F 3.6928 -1.5274 -1.8572
H -0.9158 -1.8131 1.2472
H -0.1956 2.2053 2.8462
H -0.4475 3.1799 1.4003
C 0.3332 0.7420 -0.5821
N 0.7992 -3.3611 0.1455
Si -1.7900 1.0965 1.3093
C 2.4497 -2.0852 -1.9672
H -1.8337 -0.4098 3.2812
H 2.4202 0.2914 -3.1619
H -3.8266 2.3018 0.5885
C 1.4669 -1.3151 -1.1251
H 0.2372 1.8088 -0.7523
H -1.6714 3.1567 2.6669
C 1.2918 0.0631 -1.3291
C -0.9466 2.5420 2.1310
O 1.9331 -3.8149 0.2433
H 1.5880 1.7382 -2.6042

CP(C)[C@@H]1CCCC[C@@H](CCO)C1, C11H23OP

Frequencies (harmonic, cm-1): 42, 48, 82, 86, 115, 154, 184, 194, 206, 229, 244, 248, 263, 278, 303, 308, 336, 359, 405, 436, 487, 514, 549, 686, 724, 742, 782, 804, 827, 847, 853, 870, 886, 895, 917, 929, 963, 964, 1011, 1018, 1055, 1072, 1079, 1106, 1120, 1132, 1151, 1170, 1195, 1219, 1240, 1253, 1261, 1308, 1314, 1321, 1327, 1330, 1339, 1369, 1378, 1381, 1390, 1393, 1398, 1406, 1411, 1424, 1466, 1468, 1475, 1476, 1481, 1487, 1490, 1494, 1498, 1503, 1521, 2989, 2994, 3003, 3013, 3015, 3016, 3019, 3020, 3022, 3025, 3026, 3047, 3060, 3061, 3062, 3070, 3074, 3102, 3107, 3110, 3128, 3130, 3843
Zero-point energy: 8.903 eV
Entropy at 298.15 K (vibrations below 60 cm^-1 counted as 60): 520.2 J/(mol K)
Rotational constants (GHz): 0.831, 0.449, 0.333

36
CP(C)[C@@H]1CCCC[C@@H](CCO)C1
H 1.1563 -3.1374 -2.4360
H 3.2640 -2.8140 0.9369
H 1.5687 -2.6373 1.4280
H -2.1098 -0.4913 -2.9185
H -1.4243 2.9036 1.7654
H -2.0744 -0.2985 0.9039
C 2.4167 -2.1289 0.9637
H 1.5088 2.1771 2.1765
H -0.2754 -1.6246 -0.0654
H 0.1531 -1.1027 -2.6370
C -2.5122 0.4957 -1.0676
H -3.5759 0.2489 -1.0841
H 1.4123 0.8497 0.3008
C 0.3609 -0.8452 -0.5012
P 2.0369 -1.5964 -0.7552
C 0.4779 0.3110 0.4988
H 2.4205 -3.8812 -1.4663
H 1.1779 3.2987 0.1885
C -0.2409 -0.4475 -1.8564
H 2.7003 -1.2744 1.5752
C 0.6914 2.8884 2.0291
C -1.7652 -0.5531 -1.8838
C 1.5424 -3.2374 -1.4229
C -2.0594 0.6633 0.3815
H -2.7904 1.2967 0.8890
H -2.0393 -1.5507 -1.5277
H -0.5676 1.9974 -0.3288
H -2.4160 1.4668 -1.5623
O 1.0091 3.8012 0.9874
H 0.0821 0.5618 -2.1260
H -0.8148 1.5148 2.6597
H 0.5825 -0.1112 1.5028
C -0.6792 1.3169 0.5224
C -0.6229 2.1625 1.7973
H 0.7852 -3.7160 -0.7987
H 0.6206 3.4934 2.9311

CP(C)[C@@H]1CCCC[C@H](CCO)C1, C11H23OP

Frequencies (harmonic, cm-1): 8, 45, 67, 80, 121, 160, 177, 186, 201, 228, 239, 261, 265, 281, 287, 319, 333, 366, 398, 440, 489, 504, 535, 686, 724, 741, 762, 816, 828, 832, 859, 870, 893, 897, 919, 942, 962, 974, 997, 1030, 1043, 1062, 1089, 1105, 1114, 1122, 1149, 1173, 1197, 1223, 1224, 1251, 1271, 1301, 1314, 1316, 1327, 1330, 1341, 1363, 1374, 1379, 1387, 1394, 1399, 1405, 1412, 1425, 1465, 1467, 1474, 1477, 1481, 1488, 1490, 1494, 1498, 1512, 1523, 2995, 2997, 3002, 3010, 3016, 3019, 3021, 3023, 3024, 3027, 3031, 3045, 3054, 3058, 3067, 3069, 3078, 3106, 3107, 3110, 3126, 3129, 3840
Zero-point energy: 8.898 eV
Entropy at 298.15 K (vibrations below 60 cm^-1 counted as 60): 522.5 J/(mol K)
Rotational constants (GHz): 0.767, 0.510, 0.337

36
CP(C)[C@@H]1CCCC[C@H](CCO)C1
C 0.1216 0.3614 -2.3734
C -0.6433 0.5767 0.0595
H -0.8037 1.6442 -0.1223
C 2.0903 -0.0425 3.2159
C -0.3863 -1.2372 2.8433
C -0.7494 -0.2050 -1.2527
P 0.4097 0.4059 2.6189
C -3.1300 -1.1017 -0.8706
H 2.7470 0.9598 0.6849
H -1.4606 0.2631 0.7119
H 0.0549 -0.3199 -3.2261
O -2.6833 -2.4391 -0.6890
H -4.1376 -1.0885 -1.2955
H 2.1034 0.8412 -2.9866
H -2.6825 -2.8709 -1.5453
H 1.0588 2.5320 -1.2711
H 0.2130 -2.0375 2.4052
H 2.7768 2.2390 -1.2688
H 1.0487 -0.6460 0.5462
C -2.1965 -0.2804 -1.7438
C 1.7762 1.3751 0.4070
H -2.6053 0.7317 -1.8340
H 2.7689 0.8024 3.1139
C 0.6912 0.3616 0.7883
H 1.6483 2.2841 1.0040
H 2.0582 -0.3025 -1.6659
H 2.0320 -0.2981 4.2738
H 2.4971 -0.8968 2.6701
H -0.4190 -1.2277 -1.0445
C 1.5935 0.6107 -2.0495
H -0.5088 -1.4300 3.9089
C 1.8128 1.7667 -1.0719
H -0.3153 1.3101 -2.7065
H -3.1990 -0.6847 0.1322
H -1.3752 -1.2523 2.3872
H -2.2065 -0.7051 -2.7535

c1cc2cnccc2cn1, C8H6N2

Frequencies (harmonic, cm-1): 166, 184, 351, 373, 478, 479, 499, 544, 664, 667, 798, 805, 810, 812, 855, 945, 955, 963, 988, 996, 1046, 1062, 1145, 1215, 1240, 1291, 1292, 1348, 1398, 1405, 1434, 1494, 1524, 1611, 1618, 1670, 3155, 3155, 3186, 3186, 3203, 3204
Zero-point energy: 3.361 eV
Entropy at 298.15 K (vibrations below 60 cm^-1 counted as 60): 335.9 J/(mol K)
Rotational constants (GHz): 3.312, 1.249, 0.907

16
c1cc2cnccc2cn1
C -0.1490 -0.8716 -2.3078
C 0.1459 0.8710 2.3082
C -0.3116 1.8075 0.2715
C 0.3163 -0.3823 1.7828
H -0.2638 -1.0478 -3.3679
C 0.1629 -0.5617 0.3910
H 0.5626 -1.2203 2.4200
N 0.1735 -1.9673 -1.5659
C 0.3191 -1.8062 -0.2727
H -0.5767 1.2174 -2.4179
H 0.2551 1.0470 3.3690
N -0.1648 1.9689 1.5646
C -0.3223 0.3809 -1.7819
C -0.1633 0.5614 -0.3908
H 0.5759 -2.6867 0.3060
H -0.5598 2.6897 -0.3083

Nc1cc(C(=O)O)nn1[C@@H](Sc1cnsn1)[C@H](N)OC(F)(F)F, C9H9F3N6O3S2

Frequencies (harmonic, cm-1): 15, 24, 36, 43, 47, 57, 81, 95, 98, 108, 154, 162, 183, 206, 229, 249, 264, 271, 328, 338, 362, 384, 408, 414, 453, 455, 480, 495, 514, 561, 577, 602, 630, 634, 666, 667, 669, 675, 702, 715, 726, 761, 792, 807, 812, 820, 835, 851, 884, 890, 937, 964, 1005, 1011, 1064, 1092, 1144, 1154, 1165, 1182, 1186, 1204, 1214, 1273, 1292, 1309, 1322, 1329, 1349, 1352, 1385, 1402, 1442, 1454, 1501, 1521, 1536, 1607, 1652, 1670, 1802, 3023, 3143, 3225, 3280, 3481, 3485, 3593, 3638, 3774
Zero-point energy: 5.790 eV
Entropy at 298.15 K (vibrations below 60 cm^-1 counted as 60): 643.6 J/(mol K)
Rotational constants (GHz): 0.212, 0.188, 0.123

32
Nc1cc(C(=O)O)nn1[C@@H](Sc1cnsn1)[C@H](N)OC(F)(F)F
C 1.2220 -0.8845 -1.3037
S 1.0768 1.6910 4.1125
N 0.9504 1.0853 2.5915
C -2.4637 1.4233 -0.3930
H -3.1879 2.2166 -0.4087
O -4.9798 0.1055 -1.2034
N 1.2428 0.2895 4.9195
C 1.2038 -0.6816 4.0347
C 1.0376 -0.2287 2.6875
F 2.9778 1.2263 -1.6032
H 0.2428 2.3956 1.0827
N -0.2939 2.5578 0.2384
H 1.0442 -2.6688 -2.2324
C -2.6777 0.0639 -0.6853
N -0.6341 0.2265 -0.1733
O 2.6567 -0.9558 -1.2723
H 1.2958 -1.7123 4.3416
H -0.2484 -2.2500 -1.2860
H 0.9250 -0.2482 -2.1441
C -1.1276 1.4958 -0.0650
H 1.3347 0.6854 0.1566
F 4.5941 -0.1849 -1.8150
N -1.5777 -0.6668 -0.5464
N 0.7639 -2.2360 -1.3633
C 3.2980 -0.0182 -1.9833
C 0.7334 -0.2020 -0.0192
H -4.7774 -2.1194 -1.5874
F 3.0289 -0.0953 -3.2918
C -3.9616 -0.5299 -1.0937
S 0.9824 -1.3602 1.3598
O -3.8853 -1.8491 -1.3363
H -0.7960 3.4292 0.2821